# Bond dissociation enthalpies (computed, gas phase, 298.15 K, ±1.9 kJ/mol)

## Nc1c[nH]c(O)n1

| bond | radicals formed | bond dissociation enthalpy (kJ/mol) |
| --- | --- | --- |
| C-N | amino radical ([NH2]) + Oc1n[c]c[nH]1 | 454 |
| C-O | Nc1c[nH][c]n1 + hydroxyl radical ([OH]) | 499 |
| N-H | [NH]c1c[nH]c(O)n1 + hydrogen atom ([H]) | 350 |
| C-H | Nc1[c][nH]c(O)n1 + hydrogen atom ([H]) | 455 |
| N-H | NC1=C[N]C(O)=N1 + hydrogen atom ([H]) | 317 |
| O-H | Nc1c[nH]c([O])n1 + hydrogen atom ([H]) | 292 |

## C=CC(N=C=O)N(C)C

| bond | radicals formed | bond dissociation enthalpy (kJ/mol) |
| --- | --- | --- |
| C-C | vinyl radical ([CH]=C) + CN(C)[CH]N=C=O | 382 |
| C-N | C=C[CH]N(C)C + [N]=C=O | 312 |
| C-N | C=C[CH]N=C=O + C[N]C | 269 |
| C-N | C=CC([N]C)N=C=O + methyl radical ([CH3]) | 341 |
| C-H | [CH]=CC(N=C=O)N(C)C + hydrogen atom ([H]) | 466 |
| C-H | C=[C]C(N=C=O)N(C)C + hydrogen atom ([H]) | 460 |
| C-H | C=C[C](N=C=O)N(C)C + hydrogen atom ([H]) | 331 |
| C-H | [CH2]N(C)C(C=C)N=C=O + hydrogen atom ([H]) | 390 |

## CCOCOC(C)=O

| bond | radicals formed | bond dissociation enthalpy (kJ/mol) |
| --- | --- | --- |
| C-C | methyl radical ([CH3]) + [CH2]OCOC(C)=O | 371 |
| C-O | ethyl radical ([CH2]C) + CC(=O)OC[O] | 355 |
| C-O | CC[O] + [CH2]OC(C)=O | 373 |
| C-O | [CH2]OCC + CC([O])=O | 373 |
| C-O | CCOC[O] + acetyl radical (C[C]=O) | 405 |
| C-C | CCOCO[C]=O + methyl radical ([CH3]) | 390 |
| C-H | [CH2]COCOC(C)=O + hydrogen atom ([H]) | 431 |
| C-H | C[CH]OCOC(C)=O + hydrogen atom ([H]) | 403 |
| C-H | CCO[CH]OC(C)=O + hydrogen atom ([H]) | 411 |
| C-H | [CH2]C(=O)OCOCC + hydrogen atom ([H]) | 419 |